Electron affinities of radicals, computed (isolated molecules, 298.15 K, ±0.5 kcal/mol):

| radical | anion | electron affinity (kcal/mol) |
| --- | --- | --- |
| N#C[CH]OC(=O)C(N)Cl | N#C[CH-]OC(=O)C(N)Cl | 47.1 |
| N#CCOC(=O)[C](N)Cl | N#CCOC(=O)[C-](N)Cl | 42.1 |
| N#C[CH]OC(=O)C(N)F | N#C[CH-]OC(=O)C(N)F | 46.4 |
| N#CCOC(=O)[C](N)F | N#CCOC(=O)[C-](N)F | 38.7 |
| N#C[CH]OC(=O)C(N)N | N#C[CH-]OC(=O)C(N)N | 44.0 |
| N#CCOC(=O)[C](N)N | N#CCOC(=O)[C-](N)N | 28.9 |
| N#CCOC(=O)C([NH])N | N#CCOC(=O)C([NH-])N | 44.8 |
| N#C[CH]OC(=O)C(N)S | N#C[CH-]OC(=O)C(N)S | 45.5 |
| N#CCOC(=O)[C](N)S | N#CCOC(=O)[C-](N)S | 40.9 |
| N#CCOC(=O)C(N)[S] | N#CCOC(=O)C(N)[S-] | 67.9 |
| N#C[CH]OC(=O)C(N)c1ccccc1 | N#C[CH-]OC(=O)C(N)c1ccccc1 | 43.1 |
| N#CCOC(=O)[C](N)c1ccccc1 | N#CCOC(=O)[C-](N)c1ccccc1 | 44.4 |
| N#CCOC(=O)C([NH])c1ccccc1 | N#CCOC(=O)C([NH-])c1ccccc1 | 47.3 |
| [NH]C(=O)C(N)C(=O)OCC1CC1 | [NH-]C(=O)C(N)C(=O)OCC1CC1 | 72.0 |
| N[C](C(N)=O)C(=O)OCC1CC1 | NC(=O)[C-](N)C(=O)OCC1CC1 | 39.0 |
| [NH]C(C(N)=O)C(=O)OCC1CC1 | [NH-]C(C(N)=O)C(=O)OCC1CC1 | 43.7 |
| [NH]C(=O)C(N)C(=O)OCC=O | [NH-]C(=O)C(N)C(=O)OCC=O | 81.4 |
| N[C](C(N)=O)C(=O)OCC=O | NC(=O)[C-](N)C(=O)OCC=O | 43.3 |
| [NH]C(C(N)=O)C(=O)OCC=O | [NH-]C(C(N)=O)C(=O)OCC=O | 49.1 |
| NC(=O)C(N)C(=O)O[CH]C=O | NC(=O)C(N)C(=O)O[CH-]C=O | 64.9 |
| [NH]C(=O)C(N)C(=O)OCCc1ccccc1 | [NH-]C(=O)C(N)C(=O)OCCc1ccccc1 | 76.2 |
| N[C](C(N)=O)C(=O)OCCc1ccccc1 | NC(=O)[C-](N)C(=O)OCCc1ccccc1 | 42.3 |
| [NH]C(C(N)=O)C(=O)OCCc1ccccc1 | [NH-]C(C(N)=O)C(=O)OCCc1ccccc1 | 43.9 |
| [NH]C(=O)C(N)C(=O)OCCl | [NH-]C(=O)C(N)C(=O)OCCl | 80.8 |
| N[C](C(N)=O)C(=O)OCCl | NC(=O)[C-](N)C(=O)OCCl | 46.5 |
| [NH]C(C(N)=O)C(=O)OCCl | [NH-]C(C(N)=O)C(=O)OCCl | 48.1 |
| [NH]C(=O)C(N)C(=O)OCS | [NH-]C(=O)C(N)C(=O)OCS | 82.5 |
| N[C](C(N)=O)C(=O)OCS | NC(=O)[C-](N)C(=O)OCS | 53.3 |
| [NH]C(C(N)=O)C(=O)OCS | [NH-]C(C(N)=O)C(=O)OCS | 46.2 |
| NC(=O)C(N)C(=O)OC[S] | NC(=O)C(N)C(=O)OC[S-] | 62.7 |
| [NH]C(=O)C(N)C(=O)OCc1ccccc1 | [NH-]C(=O)C(N)C(=O)OCc1ccccc1 | 75.6 |
| N[C](C(N)=O)C(=O)OCc1ccccc1 | NC(=O)[C-](N)C(=O)OCc1ccccc1 | 41.4 |
| [NH]C(C(N)=O)C(=O)OCc1ccccc1 | [NH-]C(C(N)=O)C(=O)OCc1ccccc1 | 44.6 |
| [NH]C(=O)COC(=O)C(N)C(=O)O | [NH-]C(=O)COC(=O)C(N)C(=O)O | 88.5 |
| N[C](C(=O)O)C(=O)OCC(N)=O | NC(=O)COC(=O)[C-](N)C(=O)O | 58.8 |
| NC(=O)COC(=O)C(N)C([O])=O | NC(=O)COC(=O)C(N)C(=O)[O-] | 108.2 |